Computed reaction thermochemistry (isolated molecules, 298.15 K, ±0.6 kcal/mol)

reaction: type; reaction enthalpy (kcal/mol); ΔG (kcal/mol); log10 K
O=[N+]([O-])c1sncc1Cl + hydrogen chloride, Cl = O=[N+]([O-])c1ccns1 + chlorine, ClCl: reverse of the chlorination of the aromatic ring; 22.9; 22.4; -16.4
O=[N+]([O-])c1cc(Cl)ns1 + hydrogen chloride, Cl = O=[N+]([O-])c1ccns1 + chlorine, ClCl: reverse of the chlorination of the aromatic ring; 27.6; 27.1; -19.9
Nc1cn[nH]n1 + 2 water, O = O=[N+]([O-])c1cn[nH]n1 + 3 hydrogen, [H][H]: reverse of the reduction of the nitro group with hydrogen; 116.3; 113.0; -82.9
O=[N+]([O-])c1n[nH]nc1Cl + hydrogen chloride, Cl = O=[N+]([O-])c1cn[nH]n1 + chlorine, ClCl: reverse of the chlorination of the aromatic ring; 22.3; 21.7; -15.9
Nc1cnn[nH]1 + 2 water, O = O=[N+]([O-])c1cnn[nH]1 + 3 hydrogen, [H][H]: reverse of the reduction of the nitro group with hydrogen; 114.2; 111.4; -81.6
O=[N+]([O-])c1[nH]nnc1Cl + hydrogen chloride, Cl = O=[N+]([O-])c1cnn[nH]1 + chlorine, ClCl: reverse of the chlorination of the aromatic ring; 23.4; 22.9; -16.8